# Effects of one substituent, calculated (isolated molecules, 298.15 K, from a machine-learned potential, ±2 kJ/mol)

## Deprotonation enthalpy

substituent: molecule, product, deprotonation enthalpy (kJ/mol)
nitro: O=[N+]([O-])CC(O)CO, O=[N+]([O-])[CH-]C(O)CO, 1430.0
formyl: O=CCC(O)CO, O=C[CH-]C(O)CO, 1454.1
acetyl: CC(=O)CC(O)CO, CC(=O)[CH-]C(O)CO, 1467.1
carboxy: O=C(O)CC(O)CO, O=C(O)[CH-]C(O)CO, 1482.9
methylsulfonyl: CS(=O)(=O)CC(O)CO, CS(=O)(=O)[CH-]C(O)CO, 1486.5
cyano: N#CCC(O)CO, N#C[CH-]C(O)CO, 1499.7
methoxycarbonyl: COC(=O)CC(O)CO, COC(=O)[CH-]C(O)CO, 1504.1
carbamoyl: NC(=O)CC(O)CO, NC(=O)[CH-]C(O)CO, 1508.0

## Proton affinity

substituent: molecule, product, proton affinity (kJ/mol)
nitro: O=[N+]([O-])c1ccc2nc(O)[nH]c2c1, O=[N+]([O-])c1ccc2[nH+]c(O)[nH]c2c1, 886.0
cyano: N#Cc1ccc2nc(O)[nH]c2c1, N#Cc1ccc2[nH+]c(O)[nH]c2c1, 888.6
methylsulfonyl: CS(=O)(=O)c1ccc2nc(O)[nH]c2c1, CS(=O)(=O)c1ccc2[nH+]c(O)[nH]c2c1, 898.4
formyl: O=Cc1ccc2nc(O)[nH]c2c1, O=Cc1ccc2[nH+]c(O)[nH]c2c1, 905.8
carboxy: O=C(O)c1ccc2nc(O)[nH]c2c1, O=C(O)c1ccc2[nH+]c(O)[nH]c2c1, 912.1
chloro: Oc1nc2ccc(Cl)cc2[nH]1, Oc1[nH]c2cc(Cl)ccc2[nH+]1, 914.5
acetyl: CC(=O)c1ccc2nc(O)[nH]c2c1, CC(=O)c1ccc2[nH+]c(O)[nH]c2c1, 915.9
carbamoyl: NC(=O)c1ccc2nc(O)[nH]c2c1, NC(=O)c1ccc2[nH+]c(O)[nH]c2c1, 917.8
methoxycarbonyl: COC(=O)c1ccc2nc(O)[nH]c2c1, COC(=O)c1ccc2[nH+]c(O)[nH]c2c1, 919.9
vinyl: C=Cc1ccc2nc(O)[nH]c2c1, C=Cc1ccc2[nH+]c(O)[nH]c2c1, 932.6
hydroxy: Oc1ccc2nc(O)[nH]c2c1, Oc1ccc2[nH+]c(O)[nH]c2c1, 934.2
methylthio: CSc1ccc2nc(O)[nH]c2c1, CSc1ccc2[nH+]c(O)[nH]c2c1, 935.1
phenyl: Oc1nc2ccc(-c3ccccc3)cc2[nH]1, Oc1[nH]c2cc(-c3ccccc3)ccc2[nH+]1, 936.6
methyl: Cc1ccc2nc(O)[nH]c2c1, Cc1ccc2[nH+]c(O)[nH]c2c1, 939.0
ethyl: CCc1ccc2nc(O)[nH]c2c1, CCc1ccc2[nH+]c(O)[nH]c2c1, 940.0
methoxy: COc1ccc2nc(O)[nH]c2c1, COc1ccc2[nH+]c(O)[nH]c2c1, 941.8
cyclopropyl: Oc1nc2ccc(C3CC3)cc2[nH]1, Oc1[nH]c2cc(C3CC3)ccc2[nH+]1, 942.8
tert-butyl: CC(C)(C)c1ccc2nc(O)[nH]c2c1, CC(C)(C)c1ccc2[nH+]c(O)[nH]c2c1, 943.4
aminomethyl: NCc1ccc2nc(O)[nH]c2c1, NCc1ccc2[nH+]c(O)[nH]c2c1, 945.1
amino: Nc1ccc2nc(O)[nH]c2c1, Nc1ccc2[nH+]c(O)[nH]c2c1, 949.3

methylsulfonyl: CS(=O)(=O)CC(=O)OCCO, CS(=O)(=O)CC(=[OH+])OCCO, 838.0
trifluoromethyl: O=C(CC(F)(F)F)OCCO, OCCOC(=[OH+])CC(F)(F)F, 838.7
trifluoromethoxy: O=C(COC(F)(F)F)OCCO, OCCOC(=[OH+])COC(F)(F)F, 839.3
fluoro: O=C(CF)OCCO, OCCOC(=[OH+])CF, 841.2
hydroxy: O=C(CO)OCCO, OCCOC(=[OH+])CO, 848.5
isopropyl: CC(C)CC(=O)OCCO, CC(C)CC(=[OH+])OCCO, 853.2
cyanomethyl: N#CCCC(=O)OCCO, N#CCCC(=[OH+])OCCO, 853.6
ethynyl: C#CCC(=O)OCCO, C#CCC(=[OH+])OCCO, 856.1
formyl: O=CCC(=O)OCCO, O=CCC(=[OH+])OCCO, 858.9
methylsulfonyloxy: CS(=O)(=O)OCC(=O)OCCO, CS(=O)(=O)OCC(=[OH+])OCCO, 859.0
mercapto: O=C(CS)OCCO, OCCOC(=[OH+])CS, 864.3
carboxy: O=C(O)CC(=O)OCCO, O=C(O)CC(=[OH+])OCCO, 866.0
methoxy: COCC(=O)OCCO, COCC(=[OH+])OCCO, 868.6
vinyl: C=CCC(=O)OCCO, C=CCC(=[OH+])OCCO, 871.1
methylthio: CSCC(=O)OCCO, CSCC(=[OH+])OCCO, 873.5
cyclopropyl: O=C(CC1CC1)OCCO, OCCOC(=[OH+])CC1CC1, 878.1
acetyl: CC(=O)CC(=O)OCCO, CC(=O)CC(=[OH+])OCCO, 879.6
tert-butyl: CC(C)(C)CC(=O)OCCO, CC(C)(C)CC(=[OH+])OCCO, 880.4
hydroxymethyl: O=C(CCO)OCCO, OCCOC(=[OH+])CCO, 881.0
amino: NCC(=O)OCCO, NCC(=[OH+])OCCO, 885.7